**Computed bond dissociation enthalpies of OC1C=CNC=C1 (isolated molecules, 298.15 K, from a machine-learned potential, ±0.4 kcal/mol)**

bond: radicals formed, bond dissociation enthalpy (kcal/mol)
C-H: OC1[C]=CNC=C1 + [H] (hydrogen atom), 114.1
C-H: OC1C=[C]NC=C1 + [H] (hydrogen atom), 112.4
O-H: [O]C1C=CNC=C1 + [H] (hydrogen atom), 107.3
N-H: OC1C=C[N]C=C1 + [H] (hydrogen atom), 86.5
C-H: O[C]1C=CNC=C1 + [H] (hydrogen atom), 77.1
C-O: [OH] (hydroxyl radical) + [CH]1C=CNC=C1, 71.3